## Calculated bond dissociation enthalpies (isolated molecules, 298.15 K, some bonds left out, ±2 kJ/mol)

### CCc1ccc2cc(S)oc2c1

bond: radicals formed | bond dissociation enthalpy (kJ/mol)
C-C: [CH3] + [CH2]c1ccc2cc(S)oc2c1 | 320.5
C-C: [CH2]C + Sc1cc2cc[c]cc2o1 | 428.8
C-S: CCc1ccc2c[c]oc2c1 + [SH] | 395.9
C-H: [CH2]Cc1ccc2cc(S)oc2c1 + [H] | 425.4
C-H: C[CH]c1ccc2cc(S)oc2c1 + [H] | 361.1
C-H: CCc1[c]cc2cc(S)oc2c1 + [H] | 473.1
C-H: CCc1c[c]c2cc(S)oc2c1 + [H] | 474.4
C-H: CCc1ccc2[c]c(S)oc2c1 + [H] | 503.9
S-H: CCc1ccc2cc([S])oc2c1 + [H] | 304.2
C-H: CCc1[c]c2oc(S)cc2cc1 + [H] | 481.3

### OCSSCO

C-O: [OH] + [CH2]SSCO | 382.9
C-S: [CH2]O + OCS[S] | 249.7
S-S: OC[S] + OC[S] | 285.3
C-H: O[CH]SSCO + [H] | 370.4

### c1c(C2CC2)n[nH]c1C1CC1

C-C: [c]1cc(C2CC2)[nH]n1 + [CH]1CC1 | 493.9
C-C: [c]1cc(C2CC2)n[nH]1 + [CH]1CC1 | 500.2
C-H: [c]1c(C2CC2)n[nH]c1C1CC1 + [H] | 501.6
C-H: c1c([C]2CC2)n[nH]c1C1CC1 + [H] | 422.1
C-H: [CH]1CC1c1cc(C2CC2)[nH]n1 + [H] | 454.8
N-H: C1=C(C2CC2)[N]N=C1C1CC1 + [H] | 408.6
C-H: c1c(C2CC2)n[nH]c1[C]1CC1 + [H] | 408.4
C-H: [CH]1CC1c1cc(C2CC2)n[nH]1 + [H] | 453.5